Reaction thermochemistry, calculated (isolated molecules, 298.15 K, machine-learned potential, ±0.03 eV):

reaction,type,heat of reaction (eV)
O=C(O)CSCc1ccc(Cl)cc1 + Cl (hydrogen chloride) ⇌ O=C(O)CSCc1ccccc1 + ClCl (chlorine),reverse of the chlorination of the aromatic ring,1.242
CC(=O)O (acetic acid) + CSCc1ccccc1 ⇌ O=C(O)CSCc1ccccc1 + C (methane),reverse of the exchange of groups with methane,-0.101
O=C(O)CSC(Cl)c1ccccc1 + Cl (hydrogen chloride) ⇌ O=C(O)CSCc1ccccc1 + ClCl (chlorine),reverse of the chlorination of a saturated carbon,1.169
CSCc1ccccc1 + O=C=O (carbon dioxide) ⇌ O=C(O)CSCc1ccccc1,reverse of the loss of carbon dioxide,0.293
CCC(Cl)(Br)S(C)=O + Cl (hydrogen chloride) ⇌ CCC(Br)S(C)=O + ClCl (chlorine),reverse of the chlorination of a saturated carbon,1.119
CC(Cl)C(Br)S(C)=O + Cl (hydrogen chloride) ⇌ CCC(Br)S(C)=O + ClCl (chlorine),reverse of the chlorination of a saturated carbon,1.236
CCC(N)S(C)=O + Br (hydrogen bromide) ⇌ CCC(Br)S(C)=O + N (ammonia),reverse of the exchange of bromine for amino,-0.064
CC=CS(C)=O + Br (hydrogen bromide) ⇌ CCC(Br)S(C)=O,reverse of the loss of hydrogen bromide,-0.695